Conformers (computed, isolated molecules, atoms numbered as in the SMILES, hydrogens last, ±0.004 eV)

CC(=O)N(C(N)=O)[C@@]1(OC[P@@](C)[C@H](S)CCC=O)CN[C@H]1C

| conformer | shape | energy above the lowest (eV) |
| --- | --- | --- |
| 1 | C1-C2-N4-C5 39°; C2-N4-C5-N6 17°; N4-C5-N6-H26 23°; C2-N4-C8-O9 -109°; N4-C8-O9-C10 61°; hydrogen bond N6-H···O18 2.04 Å | 0.000 |
| 2 | C1-C2-N4-C5 -156°; C2-N4-C5-N6 -27°; N4-C5-N6-H26 171°; C2-N4-C8-O9 -77°; N4-C8-O9-C10 -97°; hydrogen bond N6-H···O3 1.83 Å | 0.037 |
| 3 | C1-C2-N4-C5 159°; C2-N4-C5-N6 29°; N4-C5-N6-H26 -16°; C2-N4-C8-O9 68°; N4-C8-O9-C10 70°; hydrogen bond N6-H···O3 1.83 Å | 0.041 |
| 4 | C1-C2-N4-C5 156°; C2-N4-C5-N6 29°; N4-C5-N6-H26 -169°; C2-N4-C8-O9 70°; N4-C8-O9-C10 68°; hydrogen bond N6-H···O3 1.82 Å | 0.060 |
| 5 | C1-C2-N4-C5 137°; C2-N4-C5-N6 37°; N4-C5-N6-H26 -167°; C2-N4-C8-O9 74°; N4-C8-O9-C10 112°; hydrogen bond N6-H···O3 1.87 Å | 0.279 |

O=C(Oc1nocc1C(=O)Nc1ccccc1)c1ccncn1

| conformer | shape | energy above the lowest (eV) |
| --- | --- | --- |
| 1 | O1-C2-O3-C4 -7°; C2-O3-C4-N5 71°; C7-C8-C9-O10 -8°; C8-C9-N11-C12 -179°; C9-N11-C12-C13 177° | 0.000 |
| 2 | O1-C2-O3-C4 6°; C2-O3-C4-N5 -65°; C7-C8-C9-O10 7°; C8-C9-N11-C12 -180°; C9-N11-C12-C13 179° | 0.001 |
| 3 | O1-C2-O3-C4 -11°; C2-O3-C4-N5 76°; C7-C8-C9-O10 -9°; C8-C9-N11-C12 -177°; C9-N11-C12-C13 -16° | 0.002 |
| 4 | O1-C2-O3-C4 4°; C2-O3-C4-N5 111°; C7-C8-C9-O10 37°; C8-C9-N11-C12 -178°; C9-N11-C12-C13 -179°; hydrogen bond N11-H···O1 1.97 Å | 0.098 |
| 5 | O1-C2-O3-C4 4°; C2-O3-C4-N5 111°; C7-C8-C9-O10 37°; C8-C9-N11-C12 -178°; C9-N11-C12-C13 179°; hydrogen bond N11-H···O1 1.96 Å | 0.098 |